**Calculated tautomers (isolated molecules, 298.15 K, from a machine-learned potential, ±1.9 kJ/mol)**

tautomer A: tautomer B; ΔH (A to B) (kJ/mol); ΔG (A to B) (kJ/mol); B at equilibrium (%)
- C=C1NN=C(CN)N1: Cc1nc(CN)n[nH]1; -112; -116; >99
- Cc1nnc(CN)[nH]1: Cc1nc(CN)n[nH]1; -17; -19; >99
- Cc1n[nH]c(CN)n1: Cc1nc(CN)n[nH]1; 6; 4; 19
- C=C1N=C(CN)NN1: Cc1nc(CN)n[nH]1; -140; -144; >99
- C=CC(=CO)OCC=CC=C(C)O: C=CC(C=O)OCC=CCC(C)=O; -26; -27; >99
- C=CC(=CO)OCCC=CC(=C)O: C=CC(C=O)OCC=CCC(C)=O; -26; -33; >99
- C=CC(C=O)OCC=CC=C(C)O: C=CC(C=O)OCC=CCC(C)=O; -22; -22; >99
- C=CC(=CO)OCCC=CC(C)=O: C=CC(C=O)OCC=CCC(C)=O; 11; 12; <1
- CS(=O)(=O)C=C(O)CC=O: CS(=O)(=O)CC(=O)C=CO; -33; -30; >99
- CS(=O)(=O)C=C(O)C=CO: CS(=O)(=O)CC(=O)C=CO; -31; -33; >99
- CS(=O)(=O)CC(O)=CC=O: CS(=O)(=O)CC(=O)C=CO; -4; -4; 85
- CS(=O)(=O)CC(=O)CC=O: CS(=O)(=O)CC(=O)C=CO; -14; -11; 99